Calculated conformers of N#CCNC(=O)[C@H](N)B(O)O (gas phase, atoms numbered as in the SMILES, hydrogens last, ±0.004 eV)

conformer,shape,energy above the lowest (eV)
1,C2-C3-N4-C5 119°; C3-N4-C5-O6 1°; N4-C5-C7-N8 3°; C5-C7-N8-H16 101°; C5-C7-B9-O10 146°; hydrogen bond N4-H···N8 2.12 Å; hydrogen bond N8-H···O10 2.29 Å; hydrogen bond O11-H···O6 1.94 Å,0.000
2,C2-C3-N4-C5 -124°; C3-N4-C5-O6 -3°; N4-C5-C7-N8 -3°; C5-C7-N8-H16 -60°; C5-C7-B9-O10 153°; hydrogen bond O10-H···N8 2.24 Å; hydrogen bond O11-H···O6 1.94 Å,0.265
3,C2-C3-N4-C5 -109°; C3-N4-C5-O6 -5°; N4-C5-C7-N8 7°; C5-C7-N8-H16 -88°; C5-C7-B9-O10 137°; hydrogen bond O11-H···O6 1.99 Å,0.268